Computed enthalpies of isomers of C8H11ClO2S (gas phase, 298.15 K, from a machine-learned potential, ±0.01 eV)

isomer	relative enthalpy (eV)
COC(=O)[C@H]1[C@@H](Cl)C[C@]2(C)S[C@H]12	0.000
COC(=O)[C@H]1[C@H](Cl)C[C@]2(C)S[C@H]12	0.125